**Calculated bond dissociation enthalpy by substituent (isolated molecules, 298.15 K, ±0.5 kcal/mol)**

| substituent | molecule | product | bond dissociation enthalpy (kcal/mol) |
| --- | --- | --- | --- |
| methyl | CCNc1cccc(C(=O)O)c1 | CCNc1[c]c(C(=O)O)ccc1 + [H] | 114.0 |
| acetoxy | CC(=O)OCNc1cccc(C(=O)O)c1 | CC(=O)OCNc1[c]c(C(=O)O)ccc1 + [H] | 113.8 |
| bromo | O=C(O)c1cccc(NCBr)c1 | O=C(O)c1[c]c(NCBr)ccc1 + [H] | 114.2 |
| methoxy | COCNc1cccc(C(=O)O)c1 | COCNc1[c]c(C(=O)O)ccc1 + [H] | 114.4 |
| fluoro | O=C(O)c1cccc(NCF)c1 | O=C(O)c1[c]c(NCF)ccc1 + [H] | 114.2 |